# Conformers (calculated, isolated molecules, atoms numbered as in the SMILES, hydrogens last, from a machine-learned potential, ±0.4 kJ/mol)

## CC(=O)[C@H](O)[C@H](O)CC(N)=O

| conformer | shape | energy above the lowest (kJ/mol) |
| --- | --- | --- |
| 1 | C1-C2-C4-O5 -20°; C2-C4-O5-H16 161°; C2-C4-C6-O7 -71°; C4-C6-O7-H18 55°; C4-C6-C8-C9 48°; hydrogen bond O5-H···O11 1.96 Å; hydrogen bond O7-H···O3 2.00 Å | 0.00 |
| 2 | C1-C2-C4-O5 -174°; C2-C4-O5-H16 -3°; C2-C4-C6-O7 -70°; C4-C6-O7-H18 -89°; C4-C6-C8-C9 60°; hydrogen bond O5-H···O3 1.92 Å; hydrogen bond O7-H···O11 1.96 Å | 1.21 |
| 3 | C1-C2-C4-O5 -175°; C2-C4-O5-H16 -3°; C2-C4-C6-O7 -65°; C4-C6-O7-H18 -172°; C4-C6-C8-C9 -178°; hydrogen bond O5-H···O3 1.92 Å; hydrogen bond O7-H···O11 1.90 Å | 3.65 |
| 4 | C1-C2-C4-O5 23°; C2-C4-O5-H16 -94°; C2-C4-C6-O7 82°; C4-C6-O7-H18 -91°; C4-C6-C8-C9 74°; hydrogen bond O5-H···O7 2.05 Å; hydrogen bond O7-H···O11 1.81 Å | 9.71 |
| 5 | C1-C2-C4-O5 21°; C2-C4-O5-H16 -86°; C2-C4-C6-O7 67°; C4-C6-O7-H18 177°; C4-C6-C8-C9 -178°; hydrogen bond O5-H···O7 2.16 Å; hydrogen bond O7-H···O11 1.94 Å | 10.23 |

## COC[C@H](C)S(C)(=O)=O

| conformer | shape | energy above the lowest (kJ/mol) |
| --- | --- | --- |
| 1 | C1-O2-C3-C4 -178°; O2-C3-C4-C5 -172°; C3-C4-S6-C7 -74° | 0.00 |
| 2 | C1-O2-C3-C4 179°; O2-C3-C4-C5 57°; C3-C4-S6-C7 75° | 0.31 |
| 3 | C1-O2-C3-C4 180°; O2-C3-C4-C5 -64°; C3-C4-S6-C7 -175° | 6.57 |
| 4 | C1-O2-C3-C4 79°; O2-C3-C4-C5 -170°; C3-C4-S6-C7 -66° | 6.77 |
| 5 | C1-O2-C3-C4 176°; O2-C3-C4-C5 -69°; C3-C4-S6-C7 -71° | 7.43 |

## NC(=O)/C=C/C=O

| conformer | shape | energy above the lowest (kJ/mol) |
| --- | --- | --- |
| 1 | H8-N1-C2-O3 -180°; N1-C2-C4-C5 180°; C4-C5-C6-O7 180° | 0.00 |
| 2 | H8-N1-C2-O3 7°; N1-C2-C4-C5 -22°; C4-C5-C6-O7 -179° | 2.63 |
| 3 | H8-N1-C2-O3 180°; N1-C2-C4-C5 180°; C4-C5-C6-O7 1° | 3.61 |
| 4 | H8-N1-C2-O3 -160°; N1-C2-C4-C5 29°; C4-C5-C6-O7 2° | 12.62 |

## NC(=O)/C=C\C=O

| conformer | shape | energy above the lowest (kJ/mol) |
| --- | --- | --- |
| 1 | H8-N1-C2-O3 0°; N1-C2-C4-C5 -180°; C4-C5-C6-O7 180° | 0.00 |
| 2 | H8-N1-C2-O3 0°; N1-C2-C4-C5 1°; C4-C5-C6-O7 1°; hydrogen bond N1-H···O7 1.81 Å | 1.47 |
| 3 | H8-N1-C2-O3 -8°; N1-C2-C4-C5 55°; C4-C5-C6-O7 -174° | 6.30 |

## CC(C)CC(=O)/C=C/N(C)C

| conformer | shape | energy above the lowest (kJ/mol) |
| --- | --- | --- |
| 1 | C1-C2-C4-C5 68°; C2-C4-C5-O6 15°; C4-C5-C7-C8 -178°; C7-C8-N9-C10 -163° | 0.00 |
| 2 | C1-C2-C4-C5 -65°; C2-C4-C5-O6 -50°; C4-C5-C7-C8 -178°; C7-C8-N9-C10 -5° | 1.26 |
| 3 | C1-C2-C4-C5 61°; C2-C4-C5-O6 -104°; C4-C5-C7-C8 -175°; C7-C8-N9-C10 -163° | 1.54 |
| 4 | C1-C2-C4-C5 -167°; C2-C4-C5-O6 11°; C4-C5-C7-C8 -1°; C7-C8-N9-C10 7° | 4.74 |
| 5 | C1-C2-C4-C5 64°; C2-C4-C5-O6 -81°; C4-C5-C7-C8 179°; C7-C8-N9-C10 6° | 5.88 |

## CC(C)CC(=O)/C=C\N(C)C

| conformer | shape | energy above the lowest (kJ/mol) |
| --- | --- | --- |
| 1 | C1-C2-C4-C5 67°; C2-C4-C5-O6 19°; C4-C5-C7-C8 -169°; C7-C8-N9-C10 15° | 0.00 |
| 2 | C1-C2-C4-C5 -68°; C2-C4-C5-O6 -20°; C4-C5-C7-C8 -173°; C7-C8-N9-C10 -167° | 0.25 |
| 3 | C1-C2-C4-C5 171°; C2-C4-C5-O6 -37°; C4-C5-C7-C8 -174°; C7-C8-N9-C10 15° | 0.66 |
| 4 | C1-C2-C4-C5 177°; C2-C4-C5-O6 115°; C4-C5-C7-C8 172°; C7-C8-N9-C10 -16° | 0.85 |